Enthalpies of homolysis of C=CCC(C)OOC, calculated (gas phase, 298.15 K, some bonds left out, from a machine-learned potential, ±0.5 kcal/mol)

bond  radicals formed                       enthalpy of homolysis (kcal/mol)
C-C   vinyl radical, [CH]=C + [CH2]C(C)OOC  101.6
C-O   C=CC[CH]C + CO[O]                     70.5
O-O   C=CCC(C)[O] + methoxy radical, C[O]   39.7
C-O   C=CCC(C)O[O] + methyl radical, [CH3]  66.2
C-H   [CH]=CCC(C)OOC + hydrogen atom, [H]   111.1
C-H   C=[C]CC(C)OOC + hydrogen atom, [H]    107.8
C-H   C=C[CH]C(C)OOC + hydrogen atom, [H]   86.9
C-H   [CH2]C(CC=C)OOC + hydrogen atom, [H]  102.6